Computed electron affinities of radicals (isolated molecules, 298.15 K, ±1.9 kJ/mol)

radical: anion, electron affinity (kJ/mol)
- Cc1ccccc1[NH]: Cc1ccccc1[NH-], 155.8